Calculated heats of reaction (isolated molecules, 298.15 K, from a machine-learned potential, ±0.6 kcal/mol)

reaction                                                                               type                                                 heat of reaction (kcal/mol)  Gibbs energy of reaction (kcal/mol)  log10 K
c1nc2c(o1)CCCO2 + nitric acid, O[N+](=O)[O-] → O=[N+]([O-])c1nc2c(o1)CCCO2 + water, O  nitration of the aromatic ring with nitric acid      -20.4                        -19.2                                14.1
c1nc2c(o1)CCCO2 + chlorine, ClCl → ClC1CCOc2ncoc21 + hydrogen chloride, Cl             chlorination of a saturated carbon                   -30.1                        -29.6                                21.7
c1nc2c(o1)CCCO2 + chlorine, ClCl → ClC1COc2ncoc2C1 + hydrogen chloride, Cl             chlorination of a saturated carbon                   -29.1                        -28.7                                21.0
c1nc2c(o1)CCCO2 + chlorine, ClCl → Clc1nc2c(o1)CCCO2 + hydrogen chloride, Cl           chlorination of the aromatic ring                    -25.9                        -25.5                                18.7
c1nc2c(o1)CCCS2 + chlorine, ClCl → ClC1CCSc2ncoc21 + hydrogen chloride, Cl             chlorination of a saturated carbon                   -29.7                        -29.1                                21.3
c1nc2c(o1)CCCS2 + chlorine, ClCl → Clc1nc2c(o1)CCCS2 + hydrogen chloride, Cl           chlorination of the aromatic ring                    -25.9                        -25.5                                18.7
c1nc2c(o1)CCCS2 + nitric acid, O[N+](=O)[O-] → O=[N+]([O-])c1nc2c(o1)CCCS2 + water, O  nitration of the aromatic ring with nitric acid      -20.0                        -18.8                                13.8
c1nc2c(o1)CCCS2 + hydrogen peroxide, OO → O=S1CCCc2ocnc21 + water, O                   oxidation of the sulfur atom with hydrogen peroxide  -48.8                        -47.4                                34.7
c1nc2c(o1)CCCS2 + chlorine, ClCl → ClC1CSc2ncoc2C1 + hydrogen chloride, Cl             chlorination of a saturated carbon                   -30.0                        -29.5                                21.6
c1nc2c(o1)CNCN2 + chlorine, ClCl → Clc1nc2c(o1)CNCN2 + hydrogen chloride, Cl           chlorination of the aromatic ring                    -26.0                        -25.5                                18.7
c1nc2c(o1)CNCN2 + chlorine, ClCl → ClC1NCc2ocnc2N1 + hydrogen chloride, Cl             chlorination of a saturated carbon                   -35.2                        -34.8                                25.5
c1nc2c(o1)CNCN2 + chlorine, ClCl → ClC1NCNc2ncoc21 + hydrogen chloride, Cl             chlorination of a saturated carbon                   -32.1                        -31.6                                23.2
c1nc2c(o1)CNCN2 + nitric acid, O[N+](=O)[O-] → O=[N+]([O-])c1nc2c(o1)CNCN2 + water, O  nitration of the aromatic ring with nitric acid      -20.7                        -19.5                                14.3
c1nc2c(o1)COCC2 + chlorine, ClCl → Clc1nc2c(o1)COCC2 + hydrogen chloride, Cl           chlorination of the aromatic ring                    -25.8                        -25.4                                18.6
c1nc2c(o1)COCC2 + chlorine, ClCl → ClC1OCCc2ncoc21 + hydrogen chloride, Cl             chlorination of a saturated carbon                   -32.7                        -32.2                                23.6
c1nc2c(o1)COCC2 + chlorine, ClCl → ClC1Cc2ncoc2CO1 + hydrogen chloride, Cl             chlorination of a saturated carbon                   -32.8                        -32.2                                23.6
c1nc2c(o1)COCC2 + nitric acid, O[N+](=O)[O-] → O=[N+]([O-])c1nc2c(o1)COCC2 + water, O  nitration of the aromatic ring with nitric acid      -19.9                        -18.7                                13.7
c1nc2c(o1)CSCC2 + chlorine, ClCl → ClC1Cc2ncoc2CS1 + hydrogen chloride, Cl             chlorination of a saturated carbon                   -28.7                        -28.0                                20.5
c1nc2c(o1)CSCC2 + chlorine, ClCl → Clc1nc2c(o1)CSCC2 + hydrogen chloride, Cl           chlorination of the aromatic ring                    -26.0                        -25.5                                18.7
c1nc2c(o1)CSCC2 + chlorine, ClCl → ClC1CSCc2ocnc21 + hydrogen chloride, Cl             chlorination of a saturated carbon                   -28.1                        -27.5                                20.2
c1nc2c(o1)CSCC2 + hydrogen peroxide, OO → O=S1CCc2ncoc2C1 + water, O                   oxidation of the sulfur atom with hydrogen peroxide  -51.3                        -49.9                                36.6
c1nc2c(o1)CSCC2 + nitric acid, O[N+](=O)[O-] → O=[N+]([O-])c1nc2c(o1)CSCC2 + water, O  nitration of the aromatic ring with nitric acid      -20.1                        -18.9                                13.8
c1nc2c(s1)CC2 + chlorine, ClCl → ClC1Cc2ncsc21 + hydrogen chloride, Cl                 chlorination of a saturated carbon                   -28.9                        -28.6                                20.9
c1nc2c(s1)CC2 + chlorine, ClCl → Clc1nc2c(s1)CC2 + hydrogen chloride, Cl               chlorination of the aromatic ring                    -26.9                        -26.5                                19.4
c1nc2c(s1)CC2 + nitric acid, O[N+](=O)[O-] → O=[N+]([O-])c1nc2c(s1)CC2 + water, O      nitration of the aromatic ring with nitric acid      -24.1                        -22.9                                16.8
c1nc2c(s1)CC2 + chlorine, ClCl → ClC1Cc2scnc21 + hydrogen chloride, Cl                 chlorination of a saturated carbon                   -28.8                        -28.4                                20.8
c1nc2c(s1)CCCC2 + nitric acid, O[N+](=O)[O-] → O=[N+]([O-])c1nc2c(s1)CCCC2 + water, O  nitration of the aromatic ring with nitric acid      -24.9                        -23.7                                17.4
c1nc2c(s1)CCCC2 + chlorine, ClCl → ClC1CCc2scnc2C1 + hydrogen chloride, Cl             chlorination of a saturated carbon                   -31.2                        -30.6                                22.4
c1nc2c(s1)CCCC2 + chlorine, ClCl → Clc1nc2c(s1)CCCC2 + hydrogen chloride, Cl           chlorination of the aromatic ring                    -27.3                        -26.8                                19.7
c1nc2c(s1)CCCC2 + chlorine, ClCl → ClC1CCCc2ncsc21 + hydrogen chloride, Cl             chlorination of a saturated carbon                   -30.3                        -29.7                                21.8